**Conformers, computed (gas phase, atoms numbered as in the SMILES, hydrogens last, ±0.4 kJ/mol)**

O=C(CCl)[C@@H]1CC[C@@H]2CC[C@@H]([N+](=O)[O-])[C@H]2CC1

conformer: shape | ΔE (kJ/mol)
- 1: O1-C2-C3-Cl4 139°; O1-C2-C5-C6 44°; C10-C11-N12-O13 -138° | 0.0
- 2: O1-C2-C3-Cl4 -116°; O1-C2-C5-C6 42°; C10-C11-N12-O13 44° | 0.2
- 3: O1-C2-C3-Cl4 -143°; O1-C2-C5-C6 12°; C10-C11-N12-O13 38° | 1.2
- 4: O1-C2-C3-Cl4 116°; O1-C2-C5-C6 84°; C10-C11-N12-O13 38° | 1.9
- 5: O1-C2-C3-Cl4 -9°; O1-C2-C5-C6 92°; C10-C11-N12-O13 43° | 3.3

O=C(CCl)[C@@H]1CC[C@H]2CC[C@@H]([N+](=O)[O-])[C@@H]2CC1

- 1: O1-C2-C3-Cl4 -144°; O1-C2-C5-C6 15°; C10-C11-N12-O13 43° | 0.0
- 2: O1-C2-C3-Cl4 133°; O1-C2-C5-C6 129°; C10-C11-N12-O13 -158° | 0.8
- 3: O1-C2-C3-Cl4 116°; O1-C2-C5-C6 84°; C10-C11-N12-O13 -131° | 1.0
- 4: O1-C2-C3-Cl4 -123°; O1-C2-C5-C6 55°; C10-C11-N12-O13 21° | 1.2
- 5: O1-C2-C3-Cl4 -10°; O1-C2-C5-C6 87°; C10-C11-N12-O13 22° | 3.3